Geometry and vibrations (calculated, isolated molecules, Å, at the energy minimum)

C[C@@]1(C(F)F)CCC[C@H](S(N)(=O)=O)OC1, C8H15F2NO3S:

30
C[C@@]1(C(F)F)CCC[C@H](S(N)(=O)=O)OC1 C8H15F2NO3S
H -2.7760 0.4318 0.0200
H 2.1206 -0.2140 1.5820
H -0.4409 0.5827 -1.8838
C 0.1362 -1.4381 -0.0706
H 0.4538 -2.2691 -0.6978
O 2.9383 2.3916 1.4215
C -2.1614 -2.1628 -0.6385
O 1.6326 2.3740 -0.6998
O 1.1359 -0.4372 -0.2206
H -0.0602 0.0857 2.4249
H -3.1701 -1.8531 -0.9037
H 0.0841 -1.7911 0.9630
H -2.1238 -0.4880 1.3578
H 4.5455 1.3291 -0.1293
H 0.5908 1.6984 2.2950
H -0.6479 1.8219 -0.0086
F -2.2936 0.0569 -2.3893
N 3.6666 0.9250 -0.4166
H -1.5900 1.9188 1.4557
C 0.2374 0.8514 1.7050
F -0.5396 -1.1877 -2.7771
H 3.5624 0.8390 -1.4163
H -2.2059 -2.6825 0.3190
C 1.4341 0.3223 0.9186
C -1.2393 -0.9509 -0.5257
H -1.8057 -2.8610 -1.3940
C -1.8457 0.0613 0.4528
C -1.0761 -0.2994 -1.8921
S 2.4098 1.6975 0.2900
C -0.9720 1.2475 0.8584

Frequencies (harmonic, cm-1): 23, 59, 84, 97, 148, 174, 211, 218, 228, 236, 260, 273, 288, 296, 308, 368, 395, 412, 445, 482, 506, 513, 530, 562, 596, 631, 652, 746, 777, 836, 875, 896, 912, 925, 973, 986, 1031, 1044, 1054, 1089, 1104, 1114, 1126, 1158, 1164, 1187, 1199, 1233, 1254, 1278, 1325, 1326, 1338, 1359, 1379, 1388, 1398, 1403, 1407, 1414, 1423, 1438, 1489, 1492, 1504, 1505, 1512, 1518, 1584, 3020, 3024, 3032, 3043, 3045, 3057, 3083, 3090, 3110, 3111, 3120, 3133, 3138, 3545, 3663
Zero-point energy: 642 kJ/mol
Entropy at 298.15 K (vibrations below 60 cm^-1 counted as 60): 509.9 J/(mol K)
Rotational constants (GHz): 1.018, 0.351, 0.326

CC(=O)OCCc1cccc(-c2ccccc2)c1, C16H16O2:

34
CC(=O)OCCc1cccc(-c2ccccc2)c1 C16H16O2
C 3.0584 0.8211 -4.1614
H -1.7393 1.0436 1.4374
H 1.8940 0.0360 -5.7855
C 1.1025 -0.3063 -2.4984
C 0.0686 -0.8960 -1.6202
H 0.0758 0.7397 -0.2277
C -1.3214 -0.7651 0.3740
H -0.1966 -2.6673 -2.8082
H 3.9903 1.4771 -2.3411
C -0.7317 1.6638 4.0204
C -1.4851 -2.6735 -1.0955
C 1.0150 -0.4274 -3.8879
H -2.6435 -2.4237 0.6969
C 1.9839 0.1312 -4.7125
H -0.8212 1.7103 6.1474
H -2.2816 2.2654 5.3444
H 3.8118 1.2564 -4.8025
C -1.1944 2.2858 5.3035
C -1.8850 -1.9980 0.0525
O -0.1056 2.2247 3.1575
H 0.1690 -0.9411 -4.3241
H -0.8395 3.3083 5.3577
C -0.7360 -0.3136 2.7447
H 0.2696 -0.0134 2.4572
C -0.5162 -2.1281 -1.9269
H -1.9266 -3.6297 -1.3397
H 2.2808 0.4747 -0.8822
O -1.1110 0.3741 3.9491
C -0.3467 -0.2294 -0.4657
H -2.7187 -0.3370 1.9420
C 3.1564 0.9477 -2.7801
C -1.7224 -0.0300 1.6230
C 2.1873 0.3881 -1.9563
H -0.7408 -1.3684 3.0081

Frequencies (harmonic, cm-1): 19, 28, 40, 50, 76, 85, 93, 116, 129, 246, 263, 302, 303, 325, 338, 404, 413, 451, 472, 516, 573, 613, 618, 625, 633, 675, 710, 718, 742, 771, 783, 812, 860, 876, 892, 920, 924, 941, 990, 994, 1000, 1006, 1014, 1019, 1043, 1060, 1066, 1073, 1079, 1088, 1102, 1121, 1173, 1187, 1202, 1216, 1246, 1278, 1298, 1311, 1324, 1335, 1342, 1348, 1359, 1405, 1426, 1455, 1481, 1488, 1488, 1493, 1506, 1518, 1542, 1622, 1636, 1650, 1657, 1797, 3055, 3066, 3080, 3107, 3141, 3143, 3167, 3172, 3178, 3181, 3182, 3185, 3191, 3198, 3201, 3208
Zero-point energy: 737 kJ/mol
Entropy at 298.15 K (vibrations below 60 cm^-1 counted as 60): 547.3 J/(mol K)
Rotational constants (GHz): 0.727, 0.190, 0.155

C[C@@H](CC[N+](=O)[O-])OO, C4H9NO4:

18
C[C@@H](CC[N+](=O)[O-])OO C4H9NO4
H 0.8392 0.8544 -1.7906
O -1.0351 -1.9039 1.7520
H -1.9446 0.1020 -0.7663
H 1.7954 -1.7084 -0.2851
O 1.7107 -1.3459 -1.1803
H -1.4782 1.7332 -1.2749
C 0.5958 0.8438 0.3328
O 1.1093 -1.6448 1.5976
H 1.6459 0.6085 0.4939
C 0.1790 0.3826 -1.0599
N -0.0423 -1.2208 1.5989
H 0.4974 1.9296 0.3857
C -1.2687 0.6720 -1.4020
H -1.4681 0.3970 -2.4343
C -0.2293 0.2605 1.4623
H -1.2971 0.4065 1.3465
O 0.2998 -1.0295 -1.1973
H 0.0907 0.6633 2.4210

Frequencies (harmonic, cm-1): 50, 76, 160, 188, 205, 257, 278, 322, 366, 440, 467, 501, 596, 617, 690, 805, 875, 888, 951, 955, 986, 1025, 1079, 1151, 1200, 1237, 1269, 1356, 1375, 1382, 1399, 1412, 1428, 1432, 1477, 1485, 1493, 1521, 1615, 3050, 3052, 3065, 3097, 3122, 3130, 3145, 3175, 3689
Zero-point energy: 380 kJ/mol
Entropy at 298.15 K (vibrations below 60 cm^-1 counted as 60): 398.6 J/(mol K)
Rotational constants (GHz): 2.157, 1.397, 1.142

C=CC[C@@H]1C[N@]1CCO, C7H13NO:

22
C=CC[C@@H]1C[N@]1CCO C7H13NO
N -0.9554 0.1815 0.0694
C -1.5819 -2.0662 0.6193
H 2.3044 0.1475 -2.8937
O -2.3850 -2.1155 -0.5415
H 0.2085 -1.4758 -0.4008
H 1.7795 2.2012 0.6479
H -0.3276 2.0528 -0.7144
C -1.0509 1.1548 1.1579
H -1.2265 -3.0770 0.8121
H -2.4669 -1.1997 -0.8292
C -0.4102 -1.1245 0.4252
H 0.6005 0.4019 -2.2272
H 3.2744 0.8169 -0.7910
H -2.1711 -1.7405 1.4843
H -0.6602 0.8457 2.1214
H -1.9560 1.7438 1.1911
H 1.6150 0.5388 1.1301
C -0.0678 1.3454 0.0647
H 0.1996 -1.1046 1.3361
C 2.1957 0.8087 -0.9018
C 1.6703 0.4362 -2.0683
C 1.4116 1.2286 0.3083

Frequencies (harmonic, cm-1): 45, 92, 125, 147, 166, 215, 270, 354, 430, 457, 493, 541, 554, 617, 750, 801, 892, 918, 937, 945, 966, 981, 1025, 1043, 1047, 1103, 1111, 1133, 1142, 1159, 1183, 1232, 1258, 1282, 1326, 1330, 1346, 1380, 1387, 1445, 1446, 1458, 1480, 1492, 1517, 1519, 1691, 2991, 3000, 3030, 3066, 3091, 3102, 3106, 3138, 3145, 3155, 3207, 3239, 3773
Zero-point energy: 510 kJ/mol
Entropy at 298.15 K (vibrations below 60 cm^-1 counted as 60): 404.8 J/(mol K)
Rotational constants (GHz): 2.563, 1.006, 0.839

CO/C=C/C(F)F, C4H6F2O:

13
CO/C=C/C(F)F C4H6F2O
C 1.0082 -1.6597 1.0092
C -0.4626 0.4360 -0.0868
C 0.6842 -0.0056 -0.6109
C -1.1709 1.5549 -0.7409
H 0.9348 -0.9565 1.8393
H -0.9171 0.0229 0.8005
H 0.0354 -2.1211 0.8357
O 1.4630 -1.0014 -0.1629
F -1.3272 2.6011 0.1213
H -0.6627 1.9275 -1.6294
H 1.7451 -2.4220 1.2332
F -2.4330 1.1849 -1.1047
H 1.1029 0.4390 -1.5037

Frequencies (harmonic, cm-1): 78, 104, 179, 254, 316, 319, 446, 491, 597, 654, 823, 976, 978, 1073, 1088, 1179, 1185, 1215, 1267, 1291, 1367, 1368, 1443, 1481, 1505, 1517, 1718, 3032, 3097, 3104, 3172, 3195, 3222
Zero-point energy: 262 kJ/mol
Entropy at 298.15 K (vibrations below 60 cm^-1 counted as 60): 356.2 J/(mol K)
Rotational constants (GHz): 6.333, 1.170, 1.135

CN(C)[C@@H]1CO[C@@H]2CCCC[C@@H]12, C10H19NO:

31
CN(C)[C@@H]1CO[C@@H]2CCCC[C@@H]12 C10H19NO
H 2.5943 1.4854 -0.4653
H 2.1126 1.4632 -3.4657
H -1.2279 -1.6934 2.9165
H 1.3218 -0.1105 -3.5476
H -0.6465 -0.6096 -2.7967
C -0.6721 0.3672 2.6464
O -1.5674 -1.2791 -1.1046
H 1.0469 2.3092 -0.1690
H 1.0087 -0.7042 1.8025
H -0.5876 -2.0277 0.5432
H -2.8845 -0.0752 0.9134
H -1.1787 1.3208 2.4709
H -2.9760 -1.8148 1.1912
H -0.2313 0.4243 3.6427
C -1.1670 -1.1377 0.2428
C -2.3071 -0.9542 1.2093
C -0.2348 0.0612 0.2283
C 0.4261 0.1981 1.5912
H 1.1180 1.0388 1.6321
H 0.0711 -2.0759 -2.0825
H -2.4990 -0.5599 3.3272
C -1.7066 -0.7603 2.6056
H 2.0249 2.7579 -1.5632
C 0.5914 -0.2195 -1.0275
H -0.8539 0.9425 0.0269
C 1.8451 0.5799 -2.8889
C -0.3742 -1.1007 -1.8655
H 1.4840 -0.8071 -0.7463
N 0.9937 0.9660 -1.7752
H 2.7729 0.0931 -2.5483
C 1.7030 1.9221 -0.9441

Frequencies (harmonic, cm-1): 61, 94, 132, 187, 207, 255, 276, 297, 307, 336, 357, 381, 409, 468, 488, 508, 540, 599, 695, 810, 827, 855, 879, 904, 941, 958, 967, 1032, 1046, 1067, 1068, 1076, 1082, 1116, 1122, 1128, 1144, 1156, 1184, 1194, 1230, 1234, 1264, 1270, 1278, 1299, 1313, 1318, 1334, 1348, 1359, 1375, 1380, 1385, 1390, 1420, 1431, 1443, 1473, 1491, 1493, 1495, 1501, 1502, 1509, 1511, 1515, 1519, 2900, 2921, 2933, 2939, 3017, 3019, 3020, 3026, 3029, 3041, 3078, 3082, 3084, 3086, 3092, 3096, 3116, 3130, 3136
Zero-point energy: 748 kJ/mol
Entropy at 298.15 K (vibrations below 60 cm^-1 counted as 60): 433.4 J/(mol K)
Rotational constants (GHz): 1.652, 0.674, 0.512